# Calculated bond lengths and angles of COC(=O)/C=C\C=C/CCl (isolated molecules, atoms numbered as in the SMILES, hydrogens last)

bond	length (Å)
C1-O2	1.431
O2-C3	1.346
C3=O4	1.208
C3-C5	1.476
C5=C6	1.346
C6-C7	1.451
C7=C8	1.345
C8-C9	1.487
C9-Cl10	1.798

angle	value (degrees)
C1-O2-C3	114.3
O2-C3-O4	122.9
O2-C3-C5	109.8
O4-C3-C5	127.3
C3-C5-C6	125.4
C5-C6-C7	126.6
C6-C7-C8	124.6
C7-C8-C9	126.4
C8-C9-Cl10	110.2